Computed electron affinities of radicals (isolated molecules, 298.15 K, from a machine-learned potential, ±0.5 kcal/mol)

| radical | anion | electron affinity (kcal/mol) |
| --- | --- | --- |
| NCCC([O])c1cccs1 | NCCC([O-])c1cccs1 | 60.0 |
| C[N]S(=O)(=O)c1cccc(Cc2ccccc2)c1 | C[N-]S(=O)(=O)c1cccc(Cc2ccccc2)c1 | 72.8 |
| [O]CC1CN(F)CCO1 | [O-]CC1CN(F)CCO1 | 52.9 |